Bond dissociation enthalpies (calculated, isolated molecules, 298.15 K, ±1.9 kJ/mol):

NC(=O)CCCC=O:

bond: radicals formed, bond dissociation enthalpy (kJ/mol)
C-N: [NH2] + O=[C]CCCC=O, 413.3
C-C: N[C]=O + [CH2]CCC=O, 369.2
C-C: [CH2]C(N)=O + [CH2]CC=O, 364.1
C-C: [CH2]CC(N)=O + [CH2]C=O, 350.7
C-C: [CH2]CCC(N)=O + [CH]=O, 354.8
N-H: [NH]C(=O)CCCC=O + [H], 471.1
C-H: NC(=O)[CH]CCC=O + [H], 393.4
C-H: NC(=O)C[CH]CC=O + [H], 410.5
C-H: NC(=O)CC[CH]C=O + [H], 378.4
C-H: NC(=O)CCC[C]=O + [H], 372.6

NC(CC=O)CCc1ccccc1:

C-N: [NH2] + O=CC[CH]CCc1ccccc1, 365.3
C-C: N[CH]CCc1ccccc1 + [CH2]C=O, 321.3
C-C: [CH2]C(N)CCc1ccccc1 + [CH]=O, 354.7
C-C: N[CH]CC=O + [CH2]Cc1ccccc1, 347.2
C-C: [CH2]C(N)CC=O + [CH2]c1ccccc1, 325.5
C-C: [CH2]CC(N)CC=O + [c]1ccccc1, 428.1
N-H: [NH]C(CC=O)CCc1ccccc1 + [H], 420.5
C-H: N[C](CC=O)CCc1ccccc1 + [H], 379.7
C-H: NC([CH]C=O)CCc1ccccc1 + [H], 385.3
C-H: NC(C[C]=O)CCc1ccccc1 + [H], 374.3
C-H: NC([CH]Cc1ccccc1)CC=O + [H], 414.4
C-H: NC(C[CH]c1ccccc1)CC=O + [H], 366.1
C-H: NC(CC=O)CCc1[c]cccc1 + [H], 469.9
C-H: NC(CC=O)CCc1c[c]ccc1 + [H], 470.6
C-H: NC(CC=O)CCc1cc[c]cc1 + [H], 472.6

NC(CCl)CC=O:

C-N: [NH2] + O=CC[CH]CCl, 363.1
C-C: N[CH]CC=O + [CH2]Cl, 343.7
C-Cl: [CH2]C(N)CC=O + [Cl], 358.5
C-C: N[CH]CCl + [CH2]C=O, 311.1
C-C: [CH2]C(N)CCl + [CH]=O, 353.2
N-H: [NH]C(CCl)CC=O + [H], 432.5
C-H: N[C](CCl)CC=O + [H], 370.3
C-H: NC([CH]Cl)CC=O + [H], 413.0
C-H: NC([CH]C=O)CCl + [H], 393.3
C-H: NC(CCl)C[C]=O + [H], 375.9